## Computed conformers (gas phase, atoms numbered as in the SMILES, hydrogens last, machine-learned potential, ±0.4 kJ/mol)

### OCC/N=C/C=C/CCl

conformer  shape                                                                                                                     energy above the lowest (kJ/mol)
1          H10-O1-C2-C3 -47°; O1-C2-C3-N4 59°; C2-C3-N4-C5 131°; N4-C5-C6-C7 -179°; C6-C7-C8-Cl9 120°                                0.00
2          H10-O1-C2-C3 -46°; O1-C2-C3-N4 59°; C2-C3-N4-C5 132°; N4-C5-C6-C7 179°; C6-C7-C8-Cl9 -119°                                0.03
3          H10-O1-C2-C3 -46°; O1-C2-C3-N4 58°; C2-C3-N4-C5 132°; N4-C5-C6-C7 -180°; C6-C7-C8-Cl9 2°; hydrogen bond O1-H···N4 2.30 Å  2.69
4          H10-O1-C2-C3 -165°; O1-C2-C3-N4 70°; C2-C3-N4-C5 -107°; N4-C5-C6-C7 -178°; C6-C7-C8-Cl9 119°                              6.81

### OCC/N=C/C=C\CCl

conformer  shape                                                                                          energy above the lowest (kJ/mol)
1          H10-O1-C2-C3 47°; O1-C2-C3-N4 -59°; C2-C3-N4-C5 -132°; N4-C5-C6-C7 -178°; C6-C7-C8-Cl9 -114°   0.00
2          H10-O1-C2-C3 -48°; O1-C2-C3-N4 58°; C2-C3-N4-C5 136°; N4-C5-C6-C7 -176°; C6-C7-C8-Cl9 -111°    0.06
3          H10-O1-C2-C3 64°; O1-C2-C3-N4 -63°; C2-C3-N4-C5 118°; N4-C5-C6-C7 180°; C6-C7-C8-Cl9 -116°     0.80
4          H10-O1-C2-C3 48°; O1-C2-C3-N4 -58°; C2-C3-N4-C5 -130°; N4-C5-C6-C7 25°; C6-C7-C8-Cl9 140°      4.83
5          H10-O1-C2-C3 -166°; O1-C2-C3-N4 71°; C2-C3-N4-C5 -103°; N4-C5-C6-C7 -176°; C6-C7-C8-Cl9 -116°  5.89

### OCC/N=C\C=C/CCl

conformer  shape                                                                                                                         energy above the lowest (kJ/mol)
1          H10-O1-C2-C3 51°; O1-C2-C3-N4 -56°; C2-C3-N4-C5 -173°; N4-C5-C6-C7 -178°; C6-C7-C8-Cl9 -118°; hydrogen bond O1-H···N4 2.28 Å  0.00
2          H10-O1-C2-C3 -47°; O1-C2-C3-N4 57°; C2-C3-N4-C5 140°; N4-C5-C6-C7 60°; C6-C7-C8-Cl9 -121°; hydrogen bond O1-H···N4 2.28 Å     5.51
3          H10-O1-C2-C3 178°; O1-C2-C3-N4 179°; C2-C3-N4-C5 -180°; N4-C5-C6-C7 177°; C6-C7-C8-Cl9 117°                                   10.00

### OCC/N=C/C=C\c1ccccc1

conformer  shape                                                                                                                     energy above the lowest (kJ/mol)
1          H14-O1-C2-C3 -45°; O1-C2-C3-N4 58°; C2-C3-N4-C5 132°; N4-C5-C6-C7 175°; C6-C7-C8-C9 -42°; hydrogen bond O1-H···N4 2.29 Å  0.00
2          H14-O1-C2-C3 -64°; O1-C2-C3-N4 62°; C2-C3-N4-C5 -117°; N4-C5-C6-C7 -172°; C6-C7-C8-C9 -142°                               0.31

### OCC/N=C\C=C\c1ccccc1

conformer  shape                                                                                                                     energy above the lowest (kJ/mol)
1          H14-O1-C2-C3 -51°; O1-C2-C3-N4 56°; C2-C3-N4-C5 173°; N4-C5-C6-C7 -178°; C6-C7-C8-C9 3°; hydrogen bond O1-H···N4 2.27 Å   0.00
2          H14-O1-C2-C3 48°; O1-C2-C3-N4 -56°; C2-C3-N4-C5 -167°; N4-C5-C6-C7 178°; C6-C7-C8-C9 -5°; hydrogen bond O1-H···N4 2.25 Å  0.04
3          H14-O1-C2-C3 67°; O1-C2-C3-N4 -67°; C2-C3-N4-C5 100°; N4-C5-C6-C7 178°; C6-C7-C8-C9 -8°                                   4.37
4          H14-O1-C2-C3 -162°; O1-C2-C3-N4 74°; C2-C3-N4-C5 -96°; N4-C5-C6-C7 -175°; C6-C7-C8-C9 -169°                               9.62

### OC/N=C\C=C\B(O)O

conformer  shape                                                                                     energy above the lowest (kJ/mol)
1          H10-O1-C2-N3 65°; O1-C2-N3-C4 60°; N3-C4-C5-C6 179°; C5-C6-B7-O8 169°; C6-B7-O8-H16 180°  0.00
2          H10-O1-C2-N3 62°; O1-C2-N3-C4 66°; N3-C4-C5-C6 177°; C5-C6-B7-O8 2°; C6-B7-O8-H16 -180°   1.46
3          H10-O1-C2-N3 60°; O1-C2-N3-C4 68°; N3-C4-C5-C6 178°; C5-C6-B7-O8 2°; C6-B7-O8-H16 -180°   10.37